**Tautomeric equilibria (calculated, gas phase, 298.15 K, from a machine-learned potential, ±3 kJ/mol)**

tautomer A	tautomer B	ΔH (A to B) (kJ/mol)	ΔG (A to B) (kJ/mol)	B at equilibrium (%)
CC(=O)NC=C(O)c1cccc(C=O)c1	CC(=O)NCC(=O)c1cccc(C=O)c1	-26	-30	>99
CC(O)=NC=C(O)c1cccc(C=O)c1	CC(=O)NCC(=O)c1cccc(C=O)c1	-66	-68	>99
C=C(O)NC=C(O)c1cccc(C=O)c1	CC(=O)NCC(=O)c1cccc(C=O)c1	-140	-143	>99
C=C(O)NCC(=O)c1cccc(C=O)c1	CC(=O)NCC(=O)c1cccc(C=O)c1	-105	-109	>99
CC(O)=NCC(=O)c1cccc(CN)c1	CC(=O)NCC(=O)c1cccc(CN)c1	-58	-65	>99
C=C(O)NCC(=O)c1cccc(CN)c1	CC(=O)NCC(=O)c1cccc(CN)c1	-108	-111	>99
CC(=O)NC=C(O)c1cccc(CN)c1	CC(=O)NCC(=O)c1cccc(CN)c1	-34	-38	>99
C=C(O)NC=C(O)c1cccc(CN)c1	CC(=O)NCC(=O)c1cccc(CN)c1	-144	-147	>99
C=C(O)NCC(=O)c1cccc(CO)c1	CC(=O)NCC(=O)c1cccc(CO)c1	-105	-109	>99
CC(O)=NCC(=O)c1cccc(CO)c1	CC(=O)NCC(=O)c1cccc(CO)c1	-58	-65	>99
CC(=O)NC=C(O)c1cccc(CO)c1	CC(=O)NCC(=O)c1cccc(CO)c1	-31	-36	>99
CC(O)=NC=C(O)c1cccc(CO)c1	CC(=O)NCC(=O)c1cccc(CO)c1	-70	-72	>99
CC(O)=NC=C(O)c1cccc(Cl)c1	CC(=O)NCC(=O)c1cccc(Cl)c1	-67	-70	>99
CC(O)=NCC(=O)c1cccc(Cl)c1	CC(=O)NCC(=O)c1cccc(Cl)c1	-57	-64	>99
C=C(O)NCC(=O)c1cccc(Cl)c1	CC(=O)NCC(=O)c1cccc(Cl)c1	-106	-109	>99
C=C(O)NC=C(O)c1cccc(Cl)c1	CC(=O)NCC(=O)c1cccc(Cl)c1	-139	-142	>99
CC(O)=NC=C(O)c1cccc(F)c1	CC(=O)NCC(=O)c1cccc(F)c1	-76	-80	>99
CC(=O)NC=C(O)c1cccc(F)c1	CC(=O)NCC(=O)c1cccc(F)c1	-30	-34	>99
C=C(O)NCC(=O)c1cccc(F)c1	CC(=O)NCC(=O)c1cccc(F)c1	-106	-110	>99
C=C(O)NC=C(O)c1cccc(F)c1	CC(=O)NCC(=O)c1cccc(F)c1	-140	-142	>99
C=C(O)NCC(=O)c1cccc(N=C(C)O)c1	CC(=O)NCC(=O)c1cccc(NC(C)=O)c1	-152	-158	>99
CC(=O)Nc1cccc(C(=O)CN=C(C)O)c1	CC(=O)NCC(=O)c1cccc(NC(C)=O)c1	-58	-65	>99
C=C(O)NC=C(O)c1cccc(NC(C)=O)c1	CC(=O)NCC(=O)c1cccc(NC(C)=O)c1	-141	-145	>99
CC(=O)NC=C(O)c1cccc(N=C(C)O)c1	CC(=O)NCC(=O)c1cccc(NC(C)=O)c1	-75	-81	>99
C=C(O)Oc1cccc(C(O)=CN=C(C)O)c1	CC(=O)NCC(=O)c1cccc(OC(C)=O)c1	-179	-184	>99
C=C(O)NC=C(O)c1cccc(OC(C)=O)c1	CC(=O)NCC(=O)c1cccc(OC(C)=O)c1	-139	-141	>99
C=C(O)Oc1cccc(C(=O)CN=C(C)O)c1	CC(=O)NCC(=O)c1cccc(OC(C)=O)c1	-164	-174	>99
C=C(O)NCC(=O)c1cccc(OC(C)=O)c1	CC(=O)NCC(=O)c1cccc(OC(C)=O)c1	-107	-110	>99
C=C(O)NCC(=O)c1cccc(S(C)(=O)=O)c1	CC(=O)NCC(=O)c1cccc(S(C)(=O)=O)c1	-104	-108	>99
C=C(O)NC=C(O)c1cccc(S(C)(=O)=O)c1	CC(=O)NCC(=O)c1cccc(S(C)(=O)=O)c1	-134	-138	>99
CC(=O)NC=C(O)c1cccc(S(C)(=O)=O)c1	CC(=O)NCC(=O)c1cccc(S(C)(=O)=O)c1	-22	-27	>99
CC(O)=NCC(=O)c1cccc(S(C)(=O)=O)c1	CC(=O)NCC(=O)c1cccc(S(C)(=O)=O)c1	-55	-62	>99
CC(O)=NCC(=O)c1ccccc1	CC(=O)NCC(=O)c1ccccc1	-57	-64	>99
C=C(O)NC=C(O)c1ccccc1	CC(=O)NCC(=O)c1ccccc1	-141	-146	>99
CC(=O)NC=C(O)c1ccccc1	CC(=O)NCC(=O)c1ccccc1	-33	-37	>99
C=C(O)NCC(=O)c1ccccc1	CC(=O)NCC(=O)c1ccccc1	-106	-110	>99
CC(=O)Nc1cccc(C(O)=CBr)c1	CC(=O)Nc1cccc(C(=O)CBr)c1	-32	-31	>99
C=C(O)Nc1cccc(C(O)=CBr)c1	CC(=O)Nc1cccc(C(=O)CBr)c1	-133	-135	>99
CC(O)=Nc1cccc(C(O)=CBr)c1	CC(=O)Nc1cccc(C(=O)CBr)c1	-77	-79	>99
CC(O)=Nc1cccc(C(=O)CBr)c1	CC(=O)Nc1cccc(C(=O)CBr)c1	-40	-43	>99
CC(O)=Nc1cccc(C(=O)CC#N)c1	CC(=O)Nc1cccc(C(=O)CC#N)c1	-41	-43	>99
C=C(O)Nc1cccc(C(O)=CC#N)c1	CC(=O)Nc1cccc(C(=O)CC#N)c1	-114	-117	>99
CC(=O)Nc1cccc(C(O)=CC#N)c1	CC(=O)Nc1cccc(C(=O)CC#N)c1	-12	-12	>99
C=C(O)Nc1cccc(C(=O)CC#N)c1	CC(=O)Nc1cccc(C(=O)CC#N)c1	-102	-104	>99
CC(O)=Nc1cccc(C(=O)CC2CC2)c1	CC(=O)Nc1cccc(C(=O)CC2CC2)c1	-44	-46	>99
CC(O)=Nc1cccc(C(O)=CC2CC2)c1	CC(=O)Nc1cccc(C(=O)CC2CC2)c1	-80	-83	>99
C=C(O)Nc1cccc(C(=O)CC2CC2)c1	CC(=O)Nc1cccc(C(=O)CC2CC2)c1	-108	-111	>99
C=C(O)Nc1cccc(C(O)=CC2CC2)c1	CC(=O)Nc1cccc(C(=O)CC2CC2)c1	-141	-144	>99